Distorted molecules, calculated positions (Å) and forces (eV/Å, ±0.009). Atoms in the order of the SMILES, hydrogens last

C#CCC(O)(O)CC(F)F

Energy above the relaxed shape: 0.285 eV

atom,x (Å),y (Å),z (Å),Fx (eV/Å),Fy (eV/Å),Fz (eV/Å)
C1,-1.149,-2.625,2.120,-0.066,-0.048,0.044
C2,-0.752,-1.515,1.875,0.052,-1.162,-0.022
C3,-0.163,-0.280,1.475,-2.946,3.581,1.419
C4,-0.132,-0.045,-0.006,0.368,-0.457,-0.576
O5,0.628,-1.082,-0.573,0.170,-0.197,-0.541
O6,-1.451,-0.065,-0.473,0.017,0.005,0.171
C7,0.592,1.249,-0.366,-0.023,0.037,0.097
C8,0.931,1.345,-1.829,0.011,-0.032,-0.002
F9,1.527,2.538,-2.080,0.003,0.003,0.016
F10,-0.210,1.313,-2.587,-0.022,-0.003,-0.011
H11,-1.522,-3.591,2.358,-0.038,0.033,0.023
H12,0.768,-0.082,1.942,1.044,-0.162,0.191
H13,-0.871,0.584,1.910,1.381,-1.641,-0.793
H14,0.226,-1.912,-0.290,0.020,0.033,-0.031
H15,-1.435,0.131,-1.415,0.028,0.011,0.016
H16,1.530,1.308,0.183,-0.001,0.000,0.001
H17,-0.030,2.101,-0.095,0.008,-0.005,-0.001
H18,1.580,0.550,-2.185,-0.003,0.004,-0.001

COC/C=C/C#N

Energy above the relaxed shape: 0.275 eV

atom,x (Å),y (Å),z (Å),Fx (eV/Å),Fy (eV/Å),Fz (eV/Å)
C1,-0.527,-2.213,-0.796,-0.003,0.013,-0.046
O2,-0.403,-1.016,-0.060,0.062,0.378,0.201
C3,0.355,-0.061,-0.751,0.462,0.856,-0.186
C4,0.518,1.250,0.018,-3.659,-4.536,3.403
C5,-0.078,1.338,1.260,1.171,0.643,-1.772
C6,0.064,2.556,1.994,-0.079,0.033,0.186
N7,0.173,3.539,2.599,0.006,-0.014,-0.025
H8,0.453,-2.655,-0.994,0.018,-0.003,-0.001
H9,-1.034,-2.037,-1.749,0.007,0.002,0.007
H10,-1.116,-2.899,-0.197,0.008,0.026,0.004
H11,-0.108,0.174,-1.719,-0.008,-0.078,-0.014
H12,1.360,-0.448,-0.966,-0.032,-0.067,-0.030
H13,1.039,1.994,-0.391,1.957,2.817,-1.499
H14,-0.649,0.543,1.716,0.091,-0.070,-0.228

CC(=O)C/C=C/Cl

Energy above the relaxed shape: 1.315 eV

atom,x (Å),y (Å),z (Å),Fx (eV/Å),Fy (eV/Å),Fz (eV/Å)
C1,-0.858,-1.723,1.557,-2.728,3.112,-3.373
C2,-0.784,-0.279,0.700,-0.720,-2.550,1.938
O3,-1.758,0.411,0.646,-0.584,0.659,-0.186
C4,0.514,0.061,0.067,0.898,3.492,3.084
C5,0.425,1.420,-0.702,1.590,-6.907,0.552
C6,0.819,1.375,-1.922,0.672,1.370,-2.454
Cl7,0.801,2.789,-2.893,-0.058,0.770,-0.502
H8,-0.071,-1.625,2.187,2.048,-0.453,2.268
H9,-1.884,-1.763,1.952,0.728,0.168,0.362
H10,-0.789,-2.496,0.832,0.556,-0.839,-0.450
H11,1.332,0.126,0.940,-1.709,-0.058,-1.685
H12,0.767,-0.783,-0.447,1.055,-1.862,-2.032
H13,0.099,2.197,-0.217,-1.816,4.137,2.357
H14,1.251,0.599,-2.498,0.067,-1.038,0.122

C#C[C@H]1CC[C@@H]1C=O

Energy above the relaxed shape: 0.237 eV

atom,x (Å),y (Å),z (Å),Fx (eV/Å),Fy (eV/Å),Fz (eV/Å)
C1,2.384,0.875,-1.744,-0.028,-0.015,0.023
C2,1.569,0.687,-0.874,0.079,0.144,0.018
C3,0.559,0.451,0.139,-0.235,-0.243,-0.622
C4,-0.709,1.345,0.169,0.041,-0.122,0.022
C5,-1.545,0.094,0.509,0.128,-0.252,-0.844
C6,-0.410,-0.791,-0.123,0.320,1.078,5.671
C7,0.000,-2.013,0.691,-0.150,0.063,-0.851
O8,-0.569,-2.439,1.667,0.040,0.307,-0.085
H9,3.106,1.042,-2.503,0.022,0.004,-0.023
H10,1.013,0.417,1.129,-0.085,-0.226,-0.010
H11,-0.927,1.716,-0.831,0.001,-0.004,0.014
H12,-0.705,2.172,0.873,0.004,0.000,0.014
H13,-2.517,-0.008,0.036,-0.072,0.130,0.066
H14,-1.649,-0.056,1.582,0.161,-0.199,-0.069
H15,-0.506,-0.988,-1.103,-0.331,-0.639,-3.443
H16,0.898,-2.523,0.299,0.102,-0.025,0.119

COC(=O)/C=C(/C=O)C1CC1

Energy above the relaxed shape: 1.255 eV

atom,x (Å),y (Å),z (Å),Fx (eV/Å),Fy (eV/Å),Fz (eV/Å)
C1,-1.687,-2.765,-1.915,2.703,-1.302,1.341
O2,-1.714,-1.388,-1.578,-1.161,-0.219,-2.345
C3,-0.971,-0.966,-0.602,-0.366,-1.113,2.083
O4,-0.387,-1.733,0.140,0.440,0.492,-0.316
C5,-1.166,0.462,-0.390,7.034,-1.206,4.618
C6,-0.236,1.122,0.474,-2.937,-0.034,-1.612
C7,-0.626,2.548,0.581,1.404,2.220,2.982
O8,-0.145,3.348,1.434,-1.035,-2.097,-2.263
C9,0.880,0.626,1.322,1.319,-0.462,-2.362
C10,2.049,-0.018,0.531,-0.773,3.091,-0.460
C11,2.228,1.372,1.223,-1.042,-4.019,2.878
H12,-2.211,-2.894,-2.823,-0.602,-0.016,-0.685
H13,-0.607,-3.152,-2.015,-1.433,0.906,-0.168
H14,-2.043,-3.397,-1.094,-0.469,0.386,-0.199
H15,-1.884,0.959,-0.832,-3.412,2.384,-2.275
H16,-1.440,2.920,-0.041,-0.103,-0.144,-0.366
H17,0.616,0.050,2.179,-0.186,0.055,0.610
H18,1.975,0.072,-0.574,0.090,-0.416,0.985
H19,2.517,-0.865,0.945,0.436,-0.712,0.284
H20,2.723,1.435,2.208,-0.011,-0.174,-0.888
H21,2.184,2.249,0.725,0.104,2.382,-1.843

FC(F)(F)c1ccc([C@H]2C=C2Br)cc1

Energy above the relaxed shape: 5.664 eV

atom,x (Å),y (Å),z (Å),Fx (eV/Å),Fy (eV/Å),Fz (eV/Å)
F1,-1.325,1.897,3.496,0.010,1.005,-1.830
C2,-1.482,2.048,2.112,-3.111,-2.262,3.583
F3,-1.275,3.275,1.723,0.118,-0.312,0.244
F4,-2.994,1.848,1.997,3.706,0.458,-0.254
C5,-0.706,0.976,1.462,-3.807,4.919,-9.327
C6,-0.895,1.174,-0.105,0.245,3.336,2.070
C7,-0.182,0.416,-1.012,-0.334,-2.211,1.208
C8,0.426,-0.715,-0.346,3.275,-2.096,-2.639
C9,1.308,-1.716,-1.338,-2.767,2.409,-0.171
C10,0.679,-2.032,-2.691,0.524,0.393,-0.623
C11,1.760,-1.186,-2.740,-10.937,-10.109,6.848
Br12,2.777,-0.234,-3.440,8.067,7.582,-5.679
C13,0.531,-0.953,1.062,4.424,-6.149,-8.548
C14,-0.044,-0.095,1.739,-2.681,3.169,9.999
H15,-1.375,2.200,-0.420,0.652,-2.335,0.512
H16,-0.187,0.435,-2.158,-0.074,0.337,2.025
H17,1.823,-2.459,-0.779,0.667,-0.559,0.201
H18,-0.251,-2.627,-3.176,2.613,1.701,1.085
H19,1.145,-1.810,1.461,-0.959,1.075,-0.565
H20,-0.038,-0.242,2.778,0.366,-0.352,1.857